Electron affinities of radicals, calculated (gas phase, 298.15 K, from a machine-learned potential, ±2 kJ/mol)

radical	anion	electron affinity (kJ/mol)
[CH2]S(=O)(=O)c1oc(NO)nc1Cl	[CH2-]S(=O)(=O)c1oc(NO)nc1Cl	270.6
CS(=O)(=O)c1oc([N]O)nc1Cl	CS(=O)(=O)c1oc([N-]O)nc1Cl	289.7
CS(=O)(=O)c1oc(N[O])nc1Cl	CS(=O)(=O)c1oc(N[O-])nc1Cl	231.3
CSC(=CC1=NN=C[N]1)C1CCCC1	CSC(=Cc1nnc[n-]1)C1CCCC1	295.4
CSC(=N[O])c1cc(OC2CCNC2)c(C(N)=O)cc1[N+](=O)[O-]	CSC(=N[O-])c1cc(OC2CCNC2)c(C(N)=O)cc1[N+](=O)[O-]	265.7
CSC(=NO)c1cc(OC2CC[N]C2)c(C(N)=O)cc1[N+](=O)[O-]	CSC(=NO)c1cc(OC2CC[N-]C2)c(C(N)=O)cc1[N+](=O)[O-]	150.0
CSC(=NO)c1cc(OC2CCNC2)c(C([NH])=O)cc1[N+](=O)[O-]	CSC(=NO)c1cc(OC2CCNC2)c(C([NH-])=O)cc1[N+](=O)[O-]	349.1